## Calculated enthalpies of homolysis (gas phase, 298.15 K, from a machine-learned potential, ±2 kJ/mol)

### CC1CC1NC(=O)Nc1ccnc2ccc(C(N)=O)c(N(C)C)c12

| bond | radicals formed | enthalpy of homolysis (kJ/mol) |
| --- | --- | --- |
| C-C | [CH3] + CN(C)c1c(C(N)=O)ccc2nccc(NC(=O)NC3[CH]C3)c12 | 414.7 |
| C-N | CC1[CH]C1 + CN(C)c1c(C(N)=O)ccc2nccc(NC([NH])=O)c12 | 418.2 |
| C-N | CC1CC1[NH] + CN(C)c1c(C(N)=O)ccc2nccc(N[C]=O)c12 | 378.1 |
| C-N | CC1CC1N[C]=O + CN(C)c1c(C(N)=O)ccc2nccc([NH])c12 | 357.9 |
| C-N | CC1CC1NC([NH])=O + CN(C)c1c(C(N)=O)ccc2ncc[c]c12 | 435.0 |
| C-C | CC1CC1NC(=O)Nc1ccnc2cc[c]c(N(C)C)c12 + N[C]=O | 397.6 |
| C-N | CC1CC1NC(=O)Nc1ccnc2ccc([C]=O)c(N(C)C)c12 + [NH2] | 403.6 |
| C-N | CC1CC1NC(=O)Nc1ccnc2ccc(C(N)=O)[c]c12 + C[N]C | 363.1 |
| C-N | C[N]c1c(C(N)=O)ccc2nccc(NC(=O)NC3CC3C)c12 + [CH3] | 271.0 |
| C-H | [CH2]C1CC1NC(=O)Nc1ccnc2ccc(C(N)=O)c(N(C)C)c12 + [H] | 416.5 |
| C-H | C[C]1CC1NC(=O)Nc1ccnc2ccc(C(N)=O)c(N(C)C)c12 + [H] | 443.3 |
| C-H | CC1[CH]C1NC(=O)Nc1ccnc2ccc(C(N)=O)c(N(C)C)c12 + [H] | 458.1 |
| C-H | CC1C[C]1NC(=O)Nc1ccnc2ccc(C(N)=O)c(N(C)C)c12 + [H] | 416.6 |
| N-H | CC1CC1[N]C(=O)Nc1ccnc2ccc(C(N)=O)c(N(C)C)c12 + [H] | 394.9 |
| N-H | CC1CC1NC(=O)[N]c1ccnc2ccc(C(N)=O)c(N(C)C)c12 + [H] | 419.5 |
| C-H | CC1CC1NC(=O)Nc1[c]cnc2ccc(C(N)=O)c(N(C)C)c12 + [H] | 475.4 |
| C-H | CC1CC1NC(=O)Nc1c[c]nc2ccc(C(N)=O)c(N(C)C)c12 + [H] | 446.4 |
| C-H | CC1CC1NC(=O)Nc1ccnc2[c]cc(C(N)=O)c(N(C)C)c12 + [H] | 482.9 |
| C-H | CC1CC1NC(=O)Nc1ccnc2c[c]c(C(N)=O)c(N(C)C)c12 + [H] | 467.0 |
| N-H | CC1CC1NC(=O)Nc1ccnc2ccc(C([NH])=O)c(N(C)C)c12 + [H] | 470.2 |
| C-H | [CH2]N(C)c1c(C(N)=O)ccc2nccc(NC(=O)NC3CC3C)c12 + [H] | 386.0 |

### C=Cc1cccnn1

| bond | radicals formed | enthalpy of homolysis (kJ/mol) |
| --- | --- | --- |
| C-C | [CH]=C + [c]1cccnn1 | 474.5 |
| C-H | [CH]=Cc1cccnn1 + [H] | 463.3 |
| C-H | C=[C]c1cccnn1 + [H] | 445.3 |
| C-H | C=Cc1[c]ccnn1 + [H] | 460.8 |
| C-H | C=Cc1c[c]cnn1 + [H] | 465.4 |
| C-H | C=Cc1cc[c]nn1 + [H] | 456.4 |

### CSC1CCC(SC)C1

| bond | radicals formed | enthalpy of homolysis (kJ/mol) |
| --- | --- | --- |
| C-S | [CH3] + CSC1CCC([S])C1 | 309.7 |
| C-S | C[S] + CSC1C[CH]CC1 | 293.7 |
| C-H | [CH2]SC1CCC(SC)C1 + [H] | 390.2 |
| C-H | CS[C]1CCC(SC)C1 + [H] | 378.3 |
| C-H | CSC1[CH]CC(SC)C1 + [H] | 403.4 |
| C-H | CSC1[CH]C(SC)CC1 + [H] | 396.8 |